Distorted molecules: calculated forces (eV/Å, ±0.009) and positions (Å); atoms in the order of the SMILES, hydrogens last

**CCOC(=N)Cc1ccccc1**

Energy above the relaxed shape: 8.94 eV

{"atoms": ["C", "C", "O", "C", "N", "C", "C", "C", "C", "C", "C", "C", "H", "H", "H", "H", "H", "H", "H", "H", "H", "H", "H", "H", "H"],
 "forces": [[-2.26, -0.4, 0.03], [1.12, 2.24, -0.43], [2.88, -0.18, 3.0], [21.33, -22.78, -31.32], [-20.71, 22.0, 25.87], [-1.54, 4.57, 2.2], [-0.75, -0.83, -6.74], [0.96, 10.32, -3.71], [-1.37, 2.06, -5.82], [2.38, -0.11, 8.21], [-1.91, -5.48, 2.09], [0.66, -7.97, 5.88], [-0.65, -0.48, -0.19], [1.13, 1.05, -0.85], [-0.12, -0.16, 0.42], [-1.08, -1.07, 0.8], [-0.18, -1.01, -0.56], [-0.24, 1.18, 1.12], [0.65, -2.41, -0.57], [-1.2, -1.46, 1.89], [0.25, -3.02, 2.17], [0.12, -0.31, 0.41], [-0.25, -0.86, -1.7], [0.29, 2.1, -2.39], [0.5, 3.01, 0.2]],
 "positions": [[-3.22, -0.84, -3.16], [-2.86, -0.34, -1.81], [-1.5, -0.55, -1.8], [-0.85, -0.18, -0.34], [-1.38, 0.41, 0.27], [0.71, -0.43, -0.69], [1.32, 0.05, 0.68], [2.01, 1.14, 0.86], [2.67, 1.68, 1.99], [2.78, 0.77, 2.89], [2.28, -0.46, 2.74], [1.55, -0.82, 1.59], [-4.28, -0.65, -3.29], [-2.79, -0.29, -3.94], [-2.97, -1.88, -3.35], [-3.29, -0.78, -0.96], [-3.05, 0.78, -1.66], [-0.89, 0.57, 1.12], [0.85, -1.43, -0.82], [1.08, 0.24, -1.59], [1.9, 2.09, -0.03], [3.01, 2.7, 1.94], [3.16, 1.09, 3.94], [2.29, -1.26, 3.65], [1.23, -1.99, 1.51]]}

**CSc1ccc(Cc2ccccc2)cc1**

Energy above the relaxed shape: 0.68 eV

{"atoms": ["C", "S", "C", "C", "C", "C", "C", "C", "C", "C", "C", "C", "C", "C", "C", "H", "H", "H", "H", "H", "H", "H", "H", "H", "H", "H", "H", "H", "H"],
 "forces": [[-0.02, -0.03, -0.02], [0.04, 0.0, 0.06], [-0.24, -0.36, -0.01], [-0.83, -2.28, 0.86], [-0.25, 8.39, -7.33], [0.83, -1.06, 1.97], [-0.13, 0.01, -0.18], [-0.03, 0.01, 0.02], [0.0, 0.03, -0.04], [0.0, -0.02, 0.04], [0.01, -0.03, -0.02], [-0.01, 0.03, 0.0], [0.02, -0.03, -0.02], [0.23, -0.05, 0.36], [0.02, 0.02, 0.01], [0.01, 0.0, 0.0], [0.0, 0.0, 0.01], [0.0, 0.01, 0.0], [0.14, 0.21, 0.0], [0.28, -4.78, 4.29], [-0.05, -0.04, -0.04], [0.0, 0.01, -0.01], [-0.01, 0.0, 0.0], [0.0, 0.0, -0.01], [-0.01, 0.01, 0.0], [0.0, 0.0, -0.01], [0.0, 0.0, 0.01], [0.0, -0.06, 0.06], [0.0, 0.01, -0.01]],
 "positions": [[1.59, 5.07, -0.57], [1.92, 3.98, 0.82], [0.81, 2.64, 0.52], [0.84, 1.6, 1.46], [0.01, 0.41, 1.39], [-0.88, 0.41, 0.23], [-1.77, -0.79, 0.07], [-0.99, -2.08, -0.04], [-1.08, -3.06, 0.94], [-0.33, -4.23, 0.85], [0.52, -4.43, -0.24], [0.61, -3.46, -1.22], [-0.13, -2.29, -1.12], [-0.9, 1.45, -0.69], [-0.06, 2.56, -0.55], [0.56, 5.43, -0.56], [2.26, 5.91, -0.44], [1.81, 4.58, -1.52], [1.52, 1.65, 2.3], [0.05, -0.3, 2.03], [-2.39, -0.66, -0.82], [-2.45, -0.86, 0.92], [-1.73, -2.91, 1.79], [-0.41, -4.99, 1.62], [1.1, -5.34, -0.31], [1.27, -3.6, -2.07], [-0.05, -1.52, -1.88], [-1.57, 1.41, -1.54], [-0.11, 3.35, -1.29]]}